Computed conformers (isolated molecules, atoms numbered as in the SMILES, hydrogens last, ±0.4 kJ/mol):

**O=C(O)CC(O)(O)c1ccc(F)cc1**

conformer: shape | energy above the lowest (kJ/mol)
- 1: O1-C2-O3-H15 0°; O1-C2-C4-C5 -39°; C2-C4-C5-O6 58°; C4-C5-O6-H18 -46°; C4-C5-O7-H19 173°; hydrogen bond O6-H···O1 1.92 Å | 0.0
- 2: O1-C2-O3-H15 0°; O1-C2-C4-C5 -1°; C2-C4-C5-O6 -62°; C4-C5-O6-H18 61°; C4-C5-O7-H19 -60°; hydrogen bond O6-H···O1 2.18 Å; hydrogen bond O7-H···O1 2.17 Å | 8.7
- 3: O1-C2-O3-H15 -3°; O1-C2-C4-C5 128°; C2-C4-C5-O6 -51°; C4-C5-O6-H18 179°; C4-C5-O7-H19 -50° | 9.1
- 4: O1-C2-O3-H15 1°; O1-C2-C4-C5 33°; C2-C4-C5-O6 -59°; C4-C5-O6-H18 45°; C4-C5-O7-H19 177°; hydrogen bond O6-H···O1 1.93 Å | 11.6

**O=C(O)CCC(O)(O)Cc1ccccc1**

- 1: O1-C2-O3-H16 2°; O1-C2-C4-C5 11°; C2-C4-C5-C6 -69°; C4-C5-C6-O7 -36°; C5-C6-O7-H21 -180°; hydrogen bond O8-H···O1 1.84 Å | 0.0
- 2: O1-C2-O3-H16 -1°; O1-C2-C4-C5 4°; C2-C4-C5-C6 80°; C4-C5-C6-O7 -171°; C5-C6-O7-H21 167°; hydrogen bond O8-H···O1 2.09 Å | 8.5
- 3: O1-C2-O3-H16 0°; O1-C2-C4-C5 0°; C2-C4-C5-C6 178°; C4-C5-C6-O7 -60°; C5-C6-O7-H21 -168° | 9.3
- 4: O1-C2-O3-H16 1°; O1-C2-C4-C5 17°; C2-C4-C5-C6 87°; C4-C5-C6-O7 59°; C5-C6-O7-H21 69° | 9.7
- 5: O1-C2-O3-H16 -2°; O1-C2-C4-C5 55°; C2-C4-C5-C6 73°; C4-C5-C6-O7 -61°; C5-C6-O7-H21 -170° | 13.3

**O=C(O)CCC(O)(O)[N+](=O)[O-]**

- 1: O1-C2-O3-H12 2°; O1-C2-C4-C5 13°; C2-C4-C5-C6 -72°; C4-C5-C6-O7 84°; C5-C6-O7-H17 -34°; hydrogen bond O7-H···O1 1.78 Å | 0.0
- 2: O1-C2-O3-H12 -2°; O1-C2-C4-C5 -23°; C2-C4-C5-C6 80°; C4-C5-C6-O7 -39°; C5-C6-O7-H17 -29°; hydrogen bond O7-H···O1 1.80 Å | 2.9
- 3: O1-C2-O3-H12 0°; O1-C2-C4-C5 1°; C2-C4-C5-C6 -177°; C4-C5-C6-O7 -176°; C5-C6-O7-H17 51° | 12.7
- 4: O1-C2-O3-H12 0°; O1-C2-C4-C5 -4°; C2-C4-C5-C6 175°; C4-C5-C6-O7 -56°; C5-C6-O7-H17 166° | 16.7
- 5: O1-C2-O3-H12 -1°; O1-C2-C4-C5 -145°; C2-C4-C5-C6 -92°; C4-C5-C6-O7 164°; C5-C6-O7-H17 170° | 20.1

**O=C(O)CCC(O)(O)c1ccc([N+](=O)[O-])cc1**

- 1: O1-C2-O3-H18 2°; O1-C2-C4-C5 17°; C2-C4-C5-C6 -71°; C4-C5-C6-O7 81°; C5-C6-O7-H23 -40°; hydrogen bond O7-H···O1 1.78 Å | 0.0
- 2: O1-C2-O3-H18 -1°; O1-C2-C4-C5 -2°; C2-C4-C5-C6 82°; C4-C5-C6-O7 -52°; C5-C6-O7-H23 -35°; hydrogen bond O7-H···O1 2.02 Å | 2.4
- 3: O1-C2-O3-H18 -1°; O1-C2-C4-C5 -135°; C2-C4-C5-C6 64°; C4-C5-C6-O7 180°; C5-C6-O7-H23 179° | 11.3
- 4: O1-C2-O3-H18 1°; O1-C2-C4-C5 25°; C2-C4-C5-C6 84°; C4-C5-C6-O7 -179°; C5-C6-O7-H23 -54° | 11.9
- 5: O1-C2-O3-H18 0°; O1-C2-C4-C5 1°; C2-C4-C5-C6 177°; C4-C5-C6-O7 -61°; C5-C6-O7-H23 -60° | 12.1

**O=CC(O)(O)CCCl**

- 1: O1-C2-C3-O4 -12°; C2-C3-O4-H10 9°; C2-C3-O5-H11 -73°; C2-C3-C6-C7 69°; C3-C6-C7-Cl8 -69°; hydrogen bond O4-H···O1 2.00 Å | 0.0
- 2: O1-C2-C3-O4 -5°; C2-C3-O4-H10 22°; C2-C3-O5-H11 169°; C2-C3-C6-C7 168°; C3-C6-C7-Cl8 70°; hydrogen bond O4-H···O1 2.11 Å | 3.4
- 3: O1-C2-C3-O4 -2°; C2-C3-O4-H10 3°; C2-C3-O5-H11 -83°; C2-C3-C6-C7 179°; C3-C6-C7-Cl8 -180°; hydrogen bond O4-H···O1 2.01 Å | 3.6
- 4: O1-C2-C3-O4 -2°; C2-C3-O4-H10 5°; C2-C3-O5-H11 -83°; C2-C3-C6-C7 64°; C3-C6-C7-Cl8 -178°; hydrogen bond O4-H···O1 2.02 Å | 6.5

**O=CC(O)(O)CS**

- 1: O1-C2-C3-O4 -3°; C2-C3-O4-H9 18°; C2-C3-O5-H10 167°; C2-C3-C6-S7 -172°; C3-C6-S7-H13 -61°; hydrogen bond O4-H···O1 2.11 Å | 0.0
- 2: O1-C2-C3-O4 110°; C2-C3-O4-H9 -84°; C2-C3-O5-H10 8°; C2-C3-C6-S7 53°; C3-C6-S7-H13 60°; hydrogen bond O5-H···O1 2.01 Å | 2.2
- 3: O1-C2-C3-O4 115°; C2-C3-O4-H9 77°; C2-C3-O5-H10 163°; C2-C3-C6-S7 -170°; C3-C6-S7-H13 -64° | 4.1
- 4: O1-C2-C3-O4 125°; C2-C3-O4-H9 -88°; C2-C3-O5-H10 -81°; C2-C3-C6-S7 74°; C3-C6-S7-H13 -71° | 10.5
- 5: O1-C2-C3-O4 -117°; C2-C3-O4-H9 -77°; C2-C3-O5-H10 -168°; C2-C3-C6-S7 169°; C3-C6-S7-H13 -107° | 11.4